Conformers, calculated (isolated molecules, atoms numbered as in the SMILES, hydrogens last, ±0.4 kJ/mol)

**CO[C@@]1(F)S[C@@H]1[N+](=O)[O-]**

conformer,shape,relative energy (kJ/mol)
1,C1-O2-C3-F4 -69°; S5-C6-N7-O8 -6°,0.00
2,C1-O2-C3-F4 61°; S5-C6-N7-O8 2°,7.00

**CNc1cc(B(O)O)ccc1C(=O)O**

conformer,shape,relative energy (kJ/mol)
1,C1-N2-C3-C4 -1°; C4-C5-B6-O7 179°; C5-B6-O7-H20 -180°; C5-B6-O8-H21 -180°; C10-C11-C12-O13 180°; hydrogen bond N2-H···O13 1.89 Å,0.00
2,C1-N2-C3-C4 4°; C4-C5-B6-O7 -8°; C5-B6-O7-H20 179°; C5-B6-O8-H21 -2°; C10-C11-C12-O13 -162°; hydrogen bond N2-H···O13 1.89 Å,14.36
3,C1-N2-C3-C4 -7°; C4-C5-B6-O7 179°; C5-B6-O7-H20 180°; C5-B6-O8-H21 180°; C10-C11-C12-O13 -3°,14.90
4,C1-N2-C3-C4 -4°; C4-C5-B6-O7 0°; C5-B6-O7-H20 -179°; C5-B6-O8-H21 -180°; C10-C11-C12-O13 164°; hydrogen bond N2-H···O13 1.89 Å,22.52

**FC(F)(F)O[C@@H]1CCCCS1**

conformer,shape,relative energy (kJ/mol)
1,F1-C2-O5-C6 64°; C2-O5-C6-C7 -136°; O5 on C6 axial,0.00
2,F1-C2-O5-C6 62°; C2-O5-C6-C7 -128°; O5 on C6 equatorial,8.65
3,F1-C2-O5-C6 66°; C2-O5-C6-C7 -142°,15.56
4,F1-C2-O5-C6 166°; C2-O5-C6-C7 42°; O5 on C6 equatorial,20.34

**C[C@@]1(C(=O)N(C#N)c2c[nH]cn2)[C@@H](C(F)F)[C@@]1(N)F**

conformer,shape,relative energy (kJ/mol)
1,C1-C2-C3-O4 105°; C2-C3-N5-C6 -11°; C3-N5-C8-C9 -1°; C2-C13-C14-F15 -78°; C13-C17-N18-H28 77°,0.00
2,C1-C2-C3-O4 117°; C2-C3-N5-C6 173°; C3-N5-C8-C9 130°; C2-C13-C14-F15 167°; C13-C17-N18-H28 -153°; hydrogen bond N18-H···N12 2.22 Å,8.23
3,C1-C2-C3-O4 105°; C2-C3-N5-C6 -12°; C3-N5-C8-C9 1°; C2-C13-C14-F15 157°; C13-C17-N18-H28 78°,12.89

**CS(=O)(=O)CC(=O)[C@@H](O)CC#N**

conformer,shape,relative energy (kJ/mol)
1,C1-S2-C5-C6 70°; S2-C5-C6-O7 -90°; C5-C6-C8-O9 -14°; C6-C8-O9-H19 -59°; C6-C8-C10-C11 -58°; hydrogen bond O9-H···O3 1.94 Å,0.00
2,C1-S2-C5-C6 -58°; S2-C5-C6-O7 94°; C5-C6-C8-O9 16°; C6-C8-O9-H19 51°; C6-C8-C10-C11 -57°; hydrogen bond O9-H···O4 1.85 Å,1.51
3,C1-S2-C5-C6 67°; S2-C5-C6-O7 -98°; C5-C6-C8-O9 7°; C6-C8-O9-H19 -75°; C6-C8-C10-C11 169°; hydrogen bond O9-H···O3 2.03 Å,6.87
4,C1-S2-C5-C6 -73°; S2-C5-C6-O7 80°; C5-C6-C8-O9 32°; C6-C8-O9-H19 48°; C6-C8-C10-C11 73°; hydrogen bond O9-H···O4 1.92 Å,8.65
5,C1-S2-C5-C6 -70°; S2-C5-C6-O7 87°; C5-C6-C8-O9 -177°; C6-C8-O9-H19 -4°; C6-C8-C10-C11 -47°; hydrogen bond O9-H···O7 2.01 Å,10.84

**C[C@@H](Nc1ccco1)C(=O)O**

conformer,shape,relative energy (kJ/mol)
1,C1-C2-N3-C4 -173°; C2-N3-C4-C5 16°; C1-C2-C9-O10 -88°; C2-C9-O11-H20 -177°,0.00
2,C1-C2-N3-C4 -87°; C2-N3-C4-C5 15°; C1-C2-C9-O10 -128°; C2-C9-O11-H20 179°,0.56
3,C1-C2-N3-C4 -167°; C2-N3-C4-C5 -118°; C1-C2-C9-O10 -93°; C2-C9-O11-H20 -177°,2.42
4,C1-C2-N3-C4 -158°; C2-N3-C4-C5 -18°; C1-C2-C9-O10 80°; C2-C9-O11-H20 -7°,3.31
5,C1-C2-N3-C4 -97°; C2-N3-C4-C5 -142°; C1-C2-C9-O10 -126°; C2-C9-O11-H20 179°; hydrogen bond N3-H···O10 2.14 Å,3.70